Geometry and vibrations (calculated, gas phase, Å, at the energy minimum):

**CO[C@H]1S[C@@H]2CCN[C@H]2c2n[nH]nc21, C8H12N4OS**

26
CO[C@H]1S[C@@H]2CCN[C@H]2c2n[nH]nc21
H 0.2497 -0.6016 1.0935
N 0.1612 3.0916 -1.1350
C -0.2974 -1.0630 0.2711
O 2.9844 0.0786 -0.7628
H -1.5216 -2.8272 0.0383
H -3.3825 -1.6393 0.7042
C 0.8345 1.1258 -1.1579
N 1.2240 2.3714 -1.4416
H -2.6932 -1.3312 2.3002
C -1.2606 -0.0202 -0.2712
N -2.1574 0.1145 0.8623
H 2.5901 -0.7829 1.0776
N -0.8974 2.4389 -0.6752
H 2.3203 0.9804 0.9899
H -2.9756 0.6663 0.6458
H -1.7526 -0.4459 -1.1605
C 2.9498 0.1548 0.6490
H -0.8305 -2.6685 1.6512
S 0.8673 -1.6359 -0.9775
C 1.7335 -0.0597 -1.3769
H 0.1599 4.0906 -1.2327
C -2.4968 -1.2746 1.2319
H 3.9720 0.3280 0.9698
C -1.2583 -2.1148 0.8197
C -0.4836 1.1745 -0.6760
H 1.9609 -0.1507 -2.4371

Frequencies (harmonic, cm-1): 55, 91, 107, 124, 165, 201, 225, 248, 284, 326, 334, 364, 411, 454, 481, 537, 568, 613, 691, 714, 764, 803, 823, 850, 889, 899, 940, 948, 1002, 1004, 1044, 1074, 1098, 1132, 1149, 1180, 1185, 1193, 1207, 1210, 1225, 1229, 1264, 1272, 1292, 1315, 1341, 1356, 1374, 1385, 1387, 1429, 1463, 1470, 1500, 1503, 1518, 1528, 1535, 1577, 2936, 3014, 3014, 3066, 3073, 3080, 3095, 3100, 3130, 3150, 3553, 3678
Zero-point energy: 558 kJ/mol
Entropy at 298.15 K (vibrations below 60 cm^-1 counted as 60): 453.7 J/(mol K)
Rotational constants (GHz): 0.862, 0.630, 0.421

**CO[C@H]1S[C@@H]2CCN[C@@H]2c2n[nH]nc21, C8H12N4OS**

26
CO[C@H]1S[C@@H]2CCN[C@@H]2c2n[nH]nc21
H -2.0030 1.0626 2.7709
C 0.8876 -0.5019 -1.0992
H -2.8652 1.3984 1.2800
C -0.4632 -1.1044 -1.3079
N 0.0904 2.3942 0.7346
H -0.1768 -3.4769 -2.3721
C 0.1407 -3.3804 -1.3302
H -0.6731 -1.1946 -2.3786
N 2.9039 -0.0435 -1.2846
C 0.3727 0.9766 0.9498
H 1.2127 -3.1811 -1.3065
H -0.7244 2.9846 2.5641
C -1.0046 0.2845 1.0135
C -1.0762 2.6587 1.5854
C 1.2616 0.3952 -0.0894
H -0.1841 2.5006 -0.2364
C -1.8726 1.3334 1.7245
O -0.5967 -2.3607 -0.6749
H 0.8416 0.8755 1.9338
N 1.9542 -0.7677 -1.8557
S -1.7105 0.0119 -0.6398
H -0.0732 -4.3031 -0.8001
H 3.8410 -0.0282 -1.6443
H -0.9718 -0.6722 1.5306
H -1.6685 3.4652 1.1607
N 2.5576 0.6732 -0.2279

Frequencies (harmonic, cm-1): 42, 72, 95, 112, 136, 200, 221, 252, 261, 307, 329, 397, 414, 465, 508, 541, 614, 702, 716, 720, 763, 798, 806, 832, 862, 908, 919, 968, 980, 1001, 1002, 1026, 1093, 1121, 1145, 1176, 1185, 1186, 1192, 1212, 1231, 1244, 1249, 1272, 1288, 1314, 1317, 1332, 1342, 1362, 1402, 1462, 1478, 1481, 1498, 1499, 1517, 1518, 1542, 1570, 3013, 3026, 3027, 3056, 3064, 3086, 3097, 3107, 3126, 3150, 3494, 3678
Zero-point energy: 557 kJ/mol
Entropy at 298.15 K (vibrations below 60 cm^-1 counted as 60): 458.4 J/(mol K)
Rotational constants (GHz): 0.949, 0.599, 0.410

**CO[C@H]1SC[C@H]([C@H](OCS)c2c(F)cc(O)nc2F)C[C@@H]1C(C)C, C16H23F2NO3S2**

47
CO[C@H]1SC[C@H]([C@H](OCS)c2c(F)cc(O)nc2F)C[C@@H]1C(C)C
C -1.9857 -3.1984 0.9977
H -0.9357 0.0799 -0.7863
H 2.3182 0.1410 -4.9316
C 0.8128 1.2636 -1.2592
H -1.3761 1.1218 5.9595
H -0.1845 0.8567 0.5910
H -1.1331 2.0598 -3.1687
C -1.2524 -0.3587 2.7304
H -0.3750 4.3922 -0.3282
C 0.6853 -0.7832 4.5684
C 1.0654 -1.7833 -1.2564
H 0.8740 3.3964 0.4192
C 0.0292 0.3258 -0.3366
H 1.7860 1.4707 -0.8020
H 1.4475 -0.9354 5.3143
C -0.0455 -1.8444 0.9755
H 0.1453 -2.0363 -1.7842
H 0.1594 0.2145 -3.0353
C -0.0609 3.3653 -0.1421
H 2.1746 1.8560 -5.3827
F -2.2428 -0.1073 1.8805
C -1.2347 2.5083 -2.1806
H -2.9841 -3.1957 0.5744
F 1.8051 -2.1377 3.0415
C 1.7317 1.0516 -4.8037
N -1.3829 0.2254 3.9022
O -1.2841 -2.1638 0.3681
S 2.1750 -0.8890 -2.3628
C 0.7521 -0.9765 -0.0026
C 1.0956 0.5786 -2.5902
H -2.0521 -3.0463 2.0779
H 0.7118 0.8687 -5.1545
H 0.5169 -2.7704 1.1318
C -0.2116 -1.1884 2.3311
H -1.9471 1.9145 -1.6062
H -1.6692 3.4993 -2.3135
H 1.7004 -0.7413 0.4912
H -0.8209 2.9035 0.4894
C 0.1073 2.6199 -1.4630
H 1.5738 -2.7146 -1.0049
C -0.4286 0.0156 4.7974
C 0.7532 -1.3649 3.3223
O -0.5559 0.6166 5.9906
H -1.5075 -4.9513 -0.5094
S -1.2468 -4.8475 0.7983
O 1.7237 1.4788 -3.4539
H 0.7727 3.2097 -2.0943

Frequencies (harmonic, cm-1): 22, 25, 28, 39, 45, 50, 71, 89, 103, 106, 121, 160, 162, 171, 196, 216, 217, 231, 239, 247, 259, 264, 269, 286, 319, 330, 341, 348, 363, 390, 393, 416, 447, 465, 491, 508, 525, 529, 566, 580, 610, 636, 654, 686, 693, 715, 760, 774, 788, 806, 836, 846, 852, 854, 889, 929, 932, 962, 977, 1004, 1026, 1032, 1044, 1062, 1069, 1082, 1101, 1116, 1134, 1144, 1153, 1170, 1184, 1186, 1188, 1212, 1216, 1233, 1251, 1252, 1259, 1271, 1302, 1312, 1316, 1338, 1345, 1346, 1354, 1364, 1382, 1394, 1395, 1405, 1408, 1410, 1423, 1435, 1471, 1481, 1482, 1490, 1493, 1497, 1497, 1506, 1515, 1516, 1517, 1519, 1652, 1682, 2707, 2973, 3009, 3023, 3025, 3028, 3031, 3032, 3040, 3047, 3050, 3063, 3081, 3096, 3104, 3104, 3106, 3108, 3111, 3148, 3151, 3246, 3793
Zero-point energy: 996 kJ/mol
Entropy at 298.15 K (vibrations below 60 cm^-1 counted as 60): 708.3 J/(mol K)
Rotational constants (GHz): 0.262, 0.136, 0.110

**CO[C@H]1SC[C@H](CC(=O)c2cnc[nH]2)[C@H](C(C)(C)C)N1C, C15H25N3O2S**

46
CO[C@H]1SC[C@H](CC(=O)c2cnc[nH]2)[C@H](C(C)(C)C)N1C
H -2.8744 -0.0867 -1.1595
H 0.7942 -2.5782 0.4702
C -0.8302 -0.6313 -0.6926
C -3.9346 -1.1567 4.4662
C 1.5407 -2.4469 -0.3120
H 1.8380 3.4003 0.5203
H 2.5181 3.0184 -1.0790
H 3.1642 0.1065 -1.9424
H 1.0342 2.4308 -3.2041
H -4.7290 -1.4946 5.1082
C 2.2875 -0.2234 0.6057
C 0.7443 1.3942 -3.0524
H 3.8590 -1.3538 -1.2299
O -2.9683 -1.9243 0.5772
C -1.0265 -0.5146 0.8167
H 2.7023 -1.4897 -2.5564
N 0.8080 1.0809 -1.6302
H 0.5010 -0.8386 -2.2827
C 2.9525 -0.9234 -1.6571
H 2.4601 -2.9261 0.0264
H -1.3337 0.4529 3.6929
C -2.3038 -1.1809 1.2814
H -1.7583 0.0523 -2.5132
H -0.2531 1.2578 -3.4835
C 1.7675 3.6085 -0.5509
C 1.8112 -0.9774 -0.6370
C -2.2028 -0.1818 3.6985
H -4.4123 -2.1720 2.6573
H -0.2246 -1.0067 1.3657
S -1.7326 1.9873 -1.0738
H 1.9391 4.6661 -0.7246
H 1.5686 -0.2314 1.4222
C 0.5674 -0.3413 -1.3093
H 1.4481 0.7539 -3.5801
H -1.0513 0.5217 1.1553
H 0.2870 1.7367 0.2342
N -2.9710 -0.3270 4.8191
H 3.2061 -0.6813 0.9762
H 2.5099 0.8132 0.3541
H -1.0519 -1.6715 -0.9409
O 0.4631 3.3284 -1.0320
N -3.8208 -1.5499 3.1810
C 0.0890 2.0041 -0.8079
C -1.8670 0.2115 -1.4403
C -2.7088 -0.9342 2.6611
H 1.1938 -2.9822 -1.1982

Frequencies (harmonic, cm-1): 12, 31, 52, 76, 91, 98, 108, 119, 154, 164, 168, 184, 188, 203, 218, 225, 241, 259, 262, 286, 297, 311, 319, 325, 355, 377, 390, 399, 428, 466, 481, 516, 533, 570, 612, 624, 671, 681, 692, 730, 776, 804, 812, 837, 858, 872, 885, 909, 930, 942, 948, 951, 960, 979, 989, 1032, 1038, 1047, 1051, 1063, 1093, 1099, 1114, 1146, 1155, 1159, 1177, 1187, 1196, 1204, 1223, 1244, 1247, 1267, 1273, 1289, 1293, 1302, 1324, 1327, 1342, 1363, 1390, 1394, 1400, 1407, 1420, 1428, 1431, 1453, 1456, 1459, 1474, 1487, 1488, 1490, 1492, 1494, 1498, 1502, 1512, 1515, 1516, 1524, 1529, 1592, 1716, 3002, 3007, 3011, 3022, 3024, 3028, 3039, 3052, 3060, 3070, 3081, 3095, 3097, 3100, 3107, 3112, 3116, 3118, 3123, 3134, 3142, 3150, 3256, 3267, 3652
Zero-point energy: 1038 kJ/mol
Entropy at 298.15 K (vibrations below 60 cm^-1 counted as 60): 639.1 J/(mol K)
Rotational constants (GHz): 0.433, 0.177, 0.159